# Geometry (calculated, gas phase, Å, at the energy minimum)

17
C6H8O2Si
O -2.27 -0.55 -0.06
H -1.77 -0.90 -0.81
H 2.88 0.41 -2.61
O 0.01 -0.65 -1.71
C 0.84 -0.57 0.51
H -3.42 2.61 2.80
H 3.78 -0.89 -0.77
C 0.98 -0.66 -0.95
C -1.45 0.50 0.44
C -0.23 -0.05 1.14
H 1.69 -0.91 1.10
Si 2.71 -0.80 -1.78
C -2.25 1.32 1.36
H 2.70 -2.00 -2.63
H -1.12 1.13 -0.39
H -0.23 -0.01 2.22
C -2.86 2.01 2.13

Structure: C#C[C@H](O)/C=C\C(=O)[SiH3]